# Reaction energies, computed (gas phase, 298.15 K, ±3 kJ/mol)

reaction: type, reaction enthalpy (kJ/mol)
O=C(CC#CCCl)C(O)[N+](=O)[O-] + Cl (hydrogen chloride) → CC#CCC(=O)C(O)[N+](=O)[O-] + ClCl (chlorine): reverse of the chlorination of a saturated carbon, 96.9
CC#CCC(=O)C(N)O + 2 O (water) → CC#CCC(=O)C(O)[N+](=O)[O-] + 3 [H][H] (hydrogen): reverse of the reduction of the nitro group with hydrogen, 462.3
CNc1nsc(Cl)c1Cl + Cl (hydrogen chloride) → CNc1nscc1Cl + ClCl (chlorine): reverse of the chlorination of the aromatic ring, 105.4
CNc1nsc([N+](=O)[O-])c1Cl + O (water) → CNc1nscc1Cl + O[N+](=O)[O-] (nitric acid): reverse of the nitration of the aromatic ring with nitric acid, 87.3
Nc1cc(F)n[nH]1 + 2 O (water) → O=[N+]([O-])c1cc(F)n[nH]1 + 3 [H][H] (hydrogen): reverse of the reduction of the nitro group with hydrogen, 473.8
O=[N+]([O-])c1[nH]nc(F)c1Cl + Cl (hydrogen chloride) → O=[N+]([O-])c1cc(F)n[nH]1 + ClCl (chlorine): reverse of the chlorination of the aromatic ring, 88.7